Reaction thermochemistry, computed (isolated molecules, 298.15 K, machine-learned potential, ±0.7 kcal/mol):

reaction: type | reaction enthalpy (kcal/mol) | ΔG (kcal/mol)
- COC(C[N+](=O)[O-])(OC)N(C)C + 3 hydrogen, [H][H] ⇌ COC(CN)(OC)N(C)C + 2 water, O: reduction of the nitro group with hydrogen | -104.0 | -101.2
- COC(C[N+](=O)[O-])(OC)N(C)C + methane, C ⇌ CC[N+](=O)[O-] + COC(OC)N(C)C: exchange of groups with methane | 1.7 | -2.0
- COC(C[N+](=O)[O-])(OC)N(C)C + chlorine, ClCl ⇌ COC(C[N+](=O)[O-])(OCCl)N(C)C + hydrogen chloride, Cl: chlorination of a saturated carbon | -30.1 | -29.0
- COC(C[N+](=O)[O-])(OC)N(C)C + chlorine, ClCl ⇌ COC(C[N+](=O)[O-])(OC)N(C)CCl + hydrogen chloride, Cl: chlorination of a saturated carbon | -32.3 | -32.0
- COC(C[N+](=O)[O-])(OC)N(C)C + methane, C ⇌ COC(C)(OC)N(C)C + nitromethane, C[N+](=O)[O-]: exchange of groups with methane | 1.7 | -1.7